Reaction enthalpies from bond strengths (computed, isolated molecules, 298.15 K, bond dissociation enthalpies in kJ/mol, machine-learned potential, ±2 kJ/mol)

CN(C)C=COCc1ccc(C(F)(F)F)cc1 + ClCl (chlorine) → CN(C=COCc1ccc(C(F)(F)F)cc1)CCl + Cl (hydrogen chloride): ΔH -139 kJ/mol
  broken: C-H in CN(C)C=COCc1ccc(C(F)(F)F)cc1 383, Cl-Cl in ClCl (chlorine) 242
  formed: C-Cl in CN(C=COCc1ccc(C(F)(F)F)cc1)CCl 333, H-Cl in Cl (hydrogen chloride) 431

CC(CCl)OC(=O)COC(F)(F)F + S (hydrogen sulfide) → FC(F)(F)OCS + CC(CCl)OC=O: ΔH 34 kJ/mol
  broken: C-C in CC(CCl)OC(=O)COC(F)(F)F 375, S-H in S (hydrogen sulfide) 380
  formed: C-S in FC(F)(F)OCS 307, C-H in CC(CCl)OC=O 414

CC(=O)c1nccc(N(C)C)n1 + Cl (hydrogen chloride) → CC(=O)c1nccc(Cl)n1 + CNC (dimethylamine): ΔH 75 kJ/mol
  broken: C-N in CC(=O)c1nccc(N(C)C)n1 420, Cl-H in Cl (hydrogen chloride) 431
  formed: C-Cl in CC(=O)c1nccc(Cl)n1 383, N-H in CNC (dimethylamine) 393